## Conformers (calculated, gas phase, atoms numbered as in the SMILES, hydrogens last, ±0.1 kcal/mol)

### C=C(C)CC[C@H](Br)c1ccco1

| conformer | shape | energy above the lowest (kcal/mol) |
| --- | --- | --- |
| 1 | C1-C2-C4-C5 -117°; C2-C4-C5-C6 60°; C4-C5-C6-Br7 -176°; C5-C6-C8-C9 -132° | 0.00 |
| 2 | C1-C2-C4-C5 14°; C2-C4-C5-C6 68°; C4-C5-C6-Br7 -177°; C5-C6-C8-C9 -132° | 0.87 |
| 3 | C1-C2-C4-C5 2°; C2-C4-C5-C6 179°; C4-C5-C6-Br7 -176°; C5-C6-C8-C9 -134° | 0.98 |
| 4 | C1-C2-C4-C5 111°; C2-C4-C5-C6 180°; C4-C5-C6-Br7 -177°; C5-C6-C8-C9 -134° | 1.11 |
| 5 | C1-C2-C4-C5 -12°; C2-C4-C5-C6 -68°; C4-C5-C6-Br7 -67°; C5-C6-C8-C9 -133° | 1.25 |

### C=C[C@H](Br)CCC#N

| conformer | shape | energy above the lowest (kcal/mol) |
| --- | --- | --- |
| 1 | C1-C2-C3-Br4 -115°; C2-C3-C5-C6 -177°; C3-C5-C6-C7 59° | 0.00 |
| 2 | C1-C2-C3-Br4 -120°; C2-C3-C5-C6 -62°; C3-C5-C6-C7 -59° | 0.23 |
| 3 | C1-C2-C3-Br4 -116°; C2-C3-C5-C6 -177°; C3-C5-C6-C7 177° | 0.78 |
| 4 | C1-C2-C3-Br4 -117°; C2-C3-C5-C6 -64°; C3-C5-C6-C7 -178° | 1.22 |
| 5 | C1-C2-C3-Br4 119°; C2-C3-C5-C6 -176°; C3-C5-C6-C7 177° | 1.37 |

### C=C[C@H](Br)CC[C@H]1CO1

| conformer | shape | energy above the lowest (kcal/mol) |
| --- | --- | --- |
| 1 | C1-C2-C3-Br4 -116°; C2-C3-C5-C6 -174°; C3-C5-C6-C7 68°; C5-C6-C7-C8 -145° | 0.00 |
| 2 | C1-C2-C3-Br4 -115°; C2-C3-C5-C6 -176°; C3-C5-C6-C7 176°; C5-C6-C7-C8 -143° | 0.03 |
| 3 | C1-C2-C3-Br4 -115°; C2-C3-C5-C6 -66°; C3-C5-C6-C7 179°; C5-C6-C7-C8 -143° | 0.37 |
| 4 | C1-C2-C3-Br4 -112°; C2-C3-C5-C6 -65°; C3-C5-C6-C7 -66°; C5-C6-C7-C8 103° | 0.62 |
| 5 | C1-C2-C3-Br4 -114°; C2-C3-C5-C6 -61°; C3-C5-C6-C7 -61°; C5-C6-C7-C8 -134° | 0.71 |

### C=C[C@H](Br)CCC=O

| conformer | shape | energy above the lowest (kcal/mol) |
| --- | --- | --- |
| 1 | C1-C2-C3-Br4 -115°; C2-C3-C5-C6 -177°; C3-C5-C6-C7 177°; C5-C6-C7-O8 1° | 0.00 |
| 2 | C1-C2-C3-Br4 120°; C2-C3-C5-C6 -176°; C3-C5-C6-C7 177°; C5-C6-C7-O8 1° | 0.48 |
| 3 | C1-C2-C3-Br4 -116°; C2-C3-C5-C6 -65°; C3-C5-C6-C7 -179°; C5-C6-C7-O8 -1° | 0.53 |
| 4 | C1-C2-C3-Br4 -115°; C2-C3-C5-C6 -61°; C3-C5-C6-C7 88°; C5-C6-C7-O8 11° | 0.77 |
| 5 | C1-C2-C3-Br4 3°; C2-C3-C5-C6 56°; C3-C5-C6-C7 -89°; C5-C6-C7-O8 -10° | 1.10 |